## Enthalpies of homolysis (computed, gas phase, 298.15 K, ±1.9 kJ/mol)

### COCC=NCC=O

| bond | radicals formed | enthalpy of homolysis (kJ/mol) |
| --- | --- | --- |
| C-N | COCC=[N] + [CH2]C=O | 279.2 |
| C-C | [CH2]N=CCOC + [CH]=O | 294.8 |
| C-O | C[O] + [CH2]C=NCC=O | 304.2 |
| C-H | COCC=N[CH]C=O + [H] | 337.8 |
| C-H | CO[CH]C=NCC=O + [H] | 341.7 |
| C-O | [CH3] + [O]CC=NCC=O | 351.3 |
| C-C | [CH2]OC + [CH]=NCC=O | 360.6 |
| C-H | COCC=NC[C]=O + [H] | 375.1 |
| C-H | [CH2]OCC=NCC=O + [H] | 404.8 |
| C-H | COC[C]=NCC=O + [H] | 408.2 |

### COCC=NCCN

| bond | radicals formed | enthalpy of homolysis (kJ/mol) |
| --- | --- | --- |
| C-C | [CH2]N=CCOC + [CH2]N | 301.9 |
| C-O | C[O] + [CH2]C=NCCN | 305.7 |
| C-N | COCC=[N] + [CH2]CN | 321.3 |
| C-H | CO[CH]C=NCCN + [H] | 345.2 |
| C-O | [CH3] + NCCN=CC[O] | 350.7 |
| C-C | [CH2]OC + [CH]=NCCN | 359.5 |
| C-H | COCC=N[CH]CN + [H] | 365.1 |
| C-N | [CH2]CN=CCOC + [NH2] | 365.8 |
| C-H | COCC=NC[CH]N + [H] | 389.4 |
| C-H | [CH2]OCC=NCCN + [H] | 404.6 |
| C-H | COC[C]=NCCN + [H] | 407.1 |
| N-H | COCC=NCC[NH] + [H] | 418.9 |

### COCC=NCF

| bond | radicals formed | enthalpy of homolysis (kJ/mol) |
| --- | --- | --- |
| C-O | C[O] + [CH2]C=NCF | 305.0 |
| C-N | COCC=[N] + [CH2]F | 337.6 |
| C-H | CO[CH]C=NCF + [H] | 345.9 |
| C-O | [CH3] + [O]CC=NCF | 350.4 |
| C-H | COCC=N[CH]F + [H] | 357.6 |
| C-C | [CH2]OC + [CH]=NCF | 368.8 |
| C-H | [CH2]OCC=NCF + [H] | 404.4 |
| C-H | COC[C]=NCF + [H] | 416.8 |
| C-F | [CH2]N=CCOC + [F] | 437.6 |

### COCC=NCN

| bond | radicals formed | enthalpy of homolysis (kJ/mol) |
| --- | --- | --- |
| C-N | COCC=[N] + [CH2]N | 295.8 |
| C-O | C[O] + [CH2]C=NCN | 305.9 |
| C-N | [CH2]N=CCOC + [NH2] | 321.6 |
| C-H | COCC=N[CH]N + [H] | 324.4 |
| C-H | CO[CH]C=NCN + [H] | 344.5 |
| C-O | [CH3] + NCN=CC[O] | 350.1 |
| C-C | [CH2]OC + [CH]=NCN | 356.8 |
| C-H | [CH2]OCC=NCN + [H] | 403.9 |
| C-H | COC[C]=NCN + [H] | 406.5 |
| N-H | COCC=NC[NH] + [H] | 424.4 |